Relaxed molecules: calculated positions (Å); atoms in no particular order

| atom | x (Å) | y (Å) | z (Å) |
| --- | --- | --- | --- |
| C1 | 0.81 | -3.35 | -0.73 |
| H2 | 2.03 | 0.41 | -2.05 |
| H3 | 0.58 | 2.26 | 0.46 |
| Cl4 | -0.91 | -5.42 | -0.57 |
| H5 | -1.50 | 2.64 | 2.05 |
| C6 | 1.13 | -1.99 | -0.71 |
| H7 | -2.37 | 1.28 | 1.35 |
| C8 | -1.51 | -2.80 | -0.35 |
| H9 | 1.82 | 2.78 | -2.71 |
| H10 | 0.52 | 0.98 | -3.92 |
| C11 | -1.17 | -1.45 | -0.32 |
| H12 | -2.04 | 1.32 | 3.08 |
| C13 | 0.21 | 1.26 | -2.92 |
| H14 | -2.53 | -3.12 | -0.21 |
| C15 | 0.50 | 0.42 | -0.50 |
| H16 | 0.42 | 3.01 | -1.58 |
| C17 | 0.28 | 1.22 | 0.55 |
| H18 | -1.95 | -0.71 | -0.17 |
| H19 | 0.90 | 2.28 | 2.98 |
| H20 | 1.58 | -4.09 | -0.88 |
| C21 | -0.30 | 0.85 | 1.88 |
| H22 | 2.16 | -1.69 | -0.84 |
| H23 | 0.27 | 0.96 | 3.97 |
| C24 | -0.51 | -3.74 | -0.54 |
| H25 | -0.85 | 1.22 | -2.74 |
| H26 | 1.63 | 0.68 | 2.87 |
| C27 | 0.98 | 2.34 | -2.21 |
| C28 | 0.14 | -1.02 | -0.49 |
| C29 | 1.11 | 0.91 | -1.77 |
| H30 | -0.47 | -0.23 | 1.91 |
| C31 | -1.63 | 1.56 | 2.10 |
| C32 | 0.68 | 1.21 | 3.00 |

SMILES: CC(C)/C=C(\c1ccc(Cl)cc1)C1CC1

---

| atom | x (Å) | y (Å) | z (Å) |
| --- | --- | --- | --- |
| C1 | 3.04 | -1.31 | -3.87 |
| C2 | -1.06 | -0.42 | 0.40 |
| O3 | 3.51 | -0.06 | -1.85 |
| H4 | 1.31 | -2.59 | -2.11 |
| H5 | 2.40 | -0.51 | -4.23 |
| H6 | 1.41 | 0.14 | -0.76 |
| C7 | 1.73 | -1.63 | -1.83 |
| C8 | 1.01 | -0.82 | -1.06 |
| C9 | -2.74 | 2.79 | 3.87 |
| Cl10 | 4.67 | -1.00 | -4.53 |
| H11 | -2.48 | 3.58 | 3.15 |
| C12 | -0.35 | -1.24 | -0.61 |
| H13 | -0.74 | 2.25 | 2.47 |
| C14 | -2.38 | -0.78 | 0.74 |
| C15 | 3.09 | -1.31 | -2.35 |
| H16 | -1.86 | 2.51 | 4.44 |
| H17 | -2.81 | -1.64 | 0.24 |
| C18 | -0.50 | 0.68 | 1.04 |
| C19 | -1.21 | 1.41 | 1.99 |
| H20 | -3.51 | 3.15 | 4.54 |
| H21 | 3.78 | -2.10 | -2.03 |
| O22 | -3.30 | 1.67 | 3.21 |
| H23 | 0.51 | 0.99 | 0.82 |
| H24 | 2.71 | -2.27 | -4.26 |
| H25 | 4.35 | 0.15 | -2.27 |
| H26 | -4.11 | -0.34 | 1.93 |
| C27 | -2.51 | 1.03 | 2.30 |
| C28 | -3.10 | -0.07 | 1.67 |
| O29 | -0.86 | -2.25 | -1.06 |

SMILES: COc1ccc(C(=O)/C=C/[C@H](O)CCl)cc1